**Calculated conformers (isolated molecules, atoms numbered as in the SMILES, hydrogens last, ±0.4 kJ/mol)**

O=C(Nc1cnon1)[C@]1([N+](=O)[O-])CNCC[C@H]2NCCCC[C@H]21

conformer,shape,ΔE (kJ/mol)
1,O1-C2-N3-C4 0°; C2-N3-C4-C5 -3°; O1-C2-C9-N10 -18°; C2-C9-N10-O11 -64°; hydrogen bond N3-H···N14 2.17 Å; hydrogen bond N18-H···O12 2.11 Å,0.00
2,O1-C2-N3-C4 -1°; C2-N3-C4-C5 7°; O1-C2-C9-N10 -172°; C2-C9-N10-O11 128°; hydrogen bond N3-H···O12 1.93 Å; hydrogen bond N18-H···O11 2.17 Å,1.53
3,O1-C2-N3-C4 0°; C2-N3-C4-C5 4°; O1-C2-C9-N10 -154°; C2-C9-N10-O11 121°; hydrogen bond N3-H···O12 1.90 Å,3.91
4,O1-C2-N3-C4 3°; C2-N3-C4-C5 -6°; O1-C2-C9-N10 165°; C2-C9-N10-O11 -141°; hydrogen bond N3-H···O12 1.84 Å,8.26
5,O1-C2-N3-C4 0°; C2-N3-C4-C5 -6°; O1-C2-C9-N10 -12°; C2-C9-N10-O11 78°; hydrogen bond N3-H···N14 2.02 Å,9.02

O=C(Nc1cnon1)[C@]1([N+](=O)[O-])CNCC[C@H]2NCCCC[C@@H]21

conformer,shape,ΔE (kJ/mol)
1,O1-C2-N3-C4 0°; C2-N3-C4-C5 5°; O1-C2-C9-N10 -163°; C2-C9-N10-O11 -63°; hydrogen bond N3-H···O11 1.95 Å,0.00
2,O1-C2-N3-C4 1°; C2-N3-C4-C5 2°; O1-C2-C9-N10 -167°; C2-C9-N10-O11 117°; hydrogen bond N3-H···O12 1.98 Å,0.08
3,O1-C2-N3-C4 -2°; C2-N3-C4-C5 13°; O1-C2-C9-N10 -65°; C2-C9-N10-O11 -26°; hydrogen bond N3-H···N14 1.89 Å,1.09
4,O1-C2-N3-C4 -2°; C2-N3-C4-C5 14°; O1-C2-C9-N10 -50°; C2-C9-N10-O11 -29°; hydrogen bond N3-H···N14 1.94 Å,4.04
5,O1-C2-N3-C4 2°; C2-N3-C4-C5 -3°; O1-C2-C9-N10 -116°; C2-C9-N10-O11 -175°,11.73

O=C(Nc1cnon1)[C@]1([N+](=O)[O-])CNCC[C@@H]2NCCCC[C@@H]21

conformer,shape,ΔE (kJ/mol)
1,O1-C2-N3-C4 -6°; C2-N3-C4-C5 9°; O1-C2-C9-N10 -35°; C2-C9-N10-O11 -61°; hydrogen bond N3-H···N14 2.10 Å,0.00
2,O1-C2-N3-C4 1°; C2-N3-C4-C5 -5°; O1-C2-C9-N10 131°; C2-C9-N10-O11 -86°; hydrogen bond N3-H···O12 2.21 Å,6.00
3,O1-C2-N3-C4 1°; C2-N3-C4-C5 -7°; O1-C2-C9-N10 130°; C2-C9-N10-O11 -73°,6.90
4,O1-C2-N3-C4 -4°; C2-N3-C4-C5 8°; O1-C2-C9-N10 -32°; C2-C9-N10-O11 120°; hydrogen bond N3-H···N14 2.03 Å,8.01

O=C(Nc1cnon1)C1CCCCCC1

conformer,shape,ΔE (kJ/mol)
1,O1-C2-N3-C4 -3°; C2-N3-C4-C5 5°; O1-C2-C9-C10 106°,0.00
2,O1-C2-N3-C4 4°; C2-N3-C4-C5 -6°; O1-C2-C9-C10 24°,0.69
3,O1-C2-N3-C4 -1°; C2-N3-C4-C5 0°; O1-C2-C9-C10 -146°,2.30
4,O1-C2-N3-C4 -1°; C2-N3-C4-C5 1°; O1-C2-C9-C10 -151°,2.82
5,O1-C2-N3-C4 0°; C2-N3-C4-C5 -1°; O1-C2-C9-C10 -113°,15.96

O=C(Nc1cnon1)[C@H]1CCCO1

conformer,shape,ΔE (kJ/mol)
1,O1-C2-N3-C4 0°; C2-N3-C4-C5 0°; O1-C2-C9-C10 56°,0.00
2,O1-C2-N3-C4 1°; C2-N3-C4-C5 -2°; O1-C2-C9-C10 61°,1.73
3,O1-C2-N3-C4 4°; C2-N3-C4-C5 -4°; O1-C2-C9-C10 -82°,21.68
4,O1-C2-N3-C4 3°; C2-N3-C4-C5 -3°; O1-C2-C9-C10 -79°,22.27
5,O1-C2-N3-C4 3°; C2-N3-C4-C5 167°; O1-C2-C9-C10 55°; hydrogen bond N3-H···O13 2.03 Å,26.04

O=C(Nc1cnon1)[C@H]1NC[C@H]2CC[C@@H](CO)C[C@@H]21

conformer,shape,ΔE (kJ/mol)
1,O1-C2-N3-C4 1°; C2-N3-C4-C5 -2°; O1-C2-C9-N10 -179°; C14-C15-C16-O17 -176°; C15-C16-O17-H34 -71°; C11 on C12 equatorial; C16 on C15 axial; C9 on C19 equatorial; hydrogen bond N3-H···N10 2.09 Å,0.00
2,O1-C2-N3-C4 1°; C2-N3-C4-C5 1°; O1-C2-C9-N10 169°; C14-C15-C16-O17 -176°; C15-C16-O17-H34 -178°; C11 on C12 equatorial; C16 on C15 axial; C9 on C19 equatorial; hydrogen bond N3-H···N10 2.11 Å,0.94
3,O1-C2-N3-C4 1°; C2-N3-C4-C5 1°; O1-C2-C9-N10 179°; C14-C15-C16-O17 -177°; C15-C16-O17-H34 -68°; hydrogen bond N3-H···N10 2.09 Å,16.90
4,O1-C2-N3-C4 1°; C2-N3-C4-C5 2°; O1-C2-C9-N10 180°; C14-C15-C16-O17 -66°; C15-C16-O17-H34 72°; hydrogen bond N3-H···N10 2.10 Å,17.43
5,O1-C2-N3-C4 -4°; C2-N3-C4-C5 4°; O1-C2-C9-N10 -19°; C14-C15-C16-O17 64°; C15-C16-O17-H34 179°; C11 on C12 equatorial; C16 on C15 axial; C9 on C19 equatorial; hydrogen bond N10-H···O1 2.24 Å,18.12